**Enthalpies of isomers, calculated (gas phase, 298.15 K)**

C5H7N3 (±0.4 kcal/mol)

{"isomer": "Nc1cccc(N)n1", "relative_enthalpy_kcal_per_mol": 0.0}
{"isomer": "Cc1cnc(N)nc1", "relative_enthalpy_kcal_per_mol": 4.8}
{"isomer": "Nc1cccnc1N", "relative_enthalpy_kcal_per_mol": 6.1}
{"isomer": "Cc1ncc(N)cn1", "relative_enthalpy_kcal_per_mol": 13.5}
{"isomer": "CNc1ccncn1", "relative_enthalpy_kcal_per_mol": 14.7}
{"isomer": "Cc1cnnc(N)c1", "relative_enthalpy_kcal_per_mol": 30.2}
{"isomer": "Cc1cnc(C)nn1", "relative_enthalpy_kcal_per_mol": 36.1}
{"isomer": "CNc1ccnnc1", "relative_enthalpy_kcal_per_mol": 43.3}
{"isomer": "c1n[nH]c2c1NCC2", "relative_enthalpy_kcal_per_mol": 44.7}
{"isomer": "C=C(C)n1ccnn1", "relative_enthalpy_kcal_per_mol": 50.3}
{"isomer": "C=CCc1cnn[nH]1", "relative_enthalpy_kcal_per_mol": 51.2}
{"isomer": "C=C(C)/C=C/N=[N+]=[N-]", "relative_enthalpy_kcal_per_mol": 74.7}

C12H11ClO (±0.2 kcal/mol)

{"isomer": "C=C/C=C(\\CCl)C(=O)c1ccccc1", "relative_enthalpy_kcal_per_mol": 0.0}
{"isomer": "C=C/C=C(/CCl)C(=O)c1ccccc1", "relative_enthalpy_kcal_per_mol": 0.7}

C7H10O5 (±0.2 kcal/mol)

{"isomer": "COC(=O)[C@H]1C[C@H](CO)C(=O)O1", "relative_enthalpy_kcal_per_mol": 0.0}
{"isomer": "COC(=O)[C@H]1C[C@@H](CO)C(=O)O1", "relative_enthalpy_kcal_per_mol": 1.3}

C7H10N2O4 (±0.6 kcal/mol)

{"isomer": "CNc1nocc1C(=O)OCCO", "relative_enthalpy_kcal_per_mol": 0.0}
{"isomer": "COC(=O)c1noc(CN)c1OC", "relative_enthalpy_kcal_per_mol": 19.3}
{"isomer": "CNc1occc1N(O)C(=O)OC", "relative_enthalpy_kcal_per_mol": 21.4}
{"isomer": "C=C[C@H]1[C@@H](/C=N\\O)OC[C@@H]1[N+](=O)[O-]", "relative_enthalpy_kcal_per_mol": 90.0}

C9H7F3N6O2S (±0.3 kcal/mol)

{"isomer": "NS(=O)(=O)c1ncn(C(F)(F)F)c1/C=C/c1nccnn1", "relative_enthalpy_kcal_per_mol": 0.0}
{"isomer": "NS(=O)(=O)c1ncn(C(F)(F)F)c1/C=C\\c1nccnn1", "relative_enthalpy_kcal_per_mol": 0.4}

C9H14BN3O2S2 (±0.7 kcal/mol)

{"isomer": "OB(O)CS[C@H]1CCCc2ncnnc2SC1", "relative_enthalpy_kcal_per_mol": 0.0}
{"isomer": "C[C@]1(SCc2cccnn2)SNC[C@@H]1B(O)O", "relative_enthalpy_kcal_per_mol": 0.7}

C12H19N3O3 (±0.8 kcal/mol)

{"isomer": "CC[C@](C)(C(=O)c1nncn1C(=O)OC)C(C)C", "relative_enthalpy_kcal_per_mol": 0.0}
{"isomer": "CCc1c(N)cccc1C(=O)CO[C@](C)(O)NN", "relative_enthalpy_kcal_per_mol": 8.2}
{"isomer": "C#CN[C@H]1O[C@H]([C@H](N)C(N)=O)C[C@@]2(OC)CC[C@@H]12", "relative_enthalpy_kcal_per_mol": 52.0}

C4H9NO (±0.16 kcal/mol)

{"isomer": "C/N=C/COC", "relative_enthalpy_kcal_per_mol": 0.0}
{"isomer": "C/N=C\\COC", "relative_enthalpy_kcal_per_mol": 3.0}